Computed conformers of O=C(N[C@@H]1CC[C@@H](CO[C@H]2CSC[C@@H](Br)C2)SC1)c1ccccc1 (isolated molecules, atoms numbered as in the SMILES, hydrogens last, machine-learned potential, ±0.1 kcal/mol):

| conformer | shape | relative energy (kcal/mol) |
| --- | --- | --- |
| 1 | O1-C2-N3-C4 -6°; C2-N3-C4-C5 -76°; C6-C7-C8-O9 -165°; C7-C8-O9-C10 -155°; C8-O9-C10-C11 82°; N3 on C4 axial; C8 on C7 axial; O9 on C10 equatorial; Br15 on C14 equatorial | 0.00 |
| 2 | O1-C2-N3-C4 2°; C2-N3-C4-C5 -162°; C6-C7-C8-O9 -67°; C7-C8-O9-C10 174°; C8-O9-C10-C11 77° | 4.85 |
| 3 | O1-C2-N3-C4 -3°; C2-N3-C4-C5 -167°; C6-C7-C8-O9 -66°; C7-C8-O9-C10 179°; C8-O9-C10-C11 80° | 4.85 |
| 4 | O1-C2-N3-C4 -2°; C2-N3-C4-C5 -160°; C6-C7-C8-O9 -56°; C7-C8-O9-C10 -83°; C8-O9-C10-C11 152° | 7.22 |